Computed heats of reaction (gas phase, 298.15 K, ±0.03 eV):

reaction: type | ΔH (eV)
C=CC1CCCC(C)C1 + water (O) -> CC1CCCC(C(C)O)C1: addition of water to the C=C bond | -0.497
O=C(O)c1ccnnn1 + nitric acid (O[N+](=O)[O-]) -> O=C(O)c1nnncc1[N+](=O)[O-] + water (O): nitration of the aromatic ring with nitric acid | -0.663
COCN1CCN=N1 + chlorine (ClCl) -> COC(Cl)N1CCN=N1 + hydrogen chloride (Cl): chlorination of a saturated carbon | -1.355